Geometry and vibrations (computed, gas phase, Å, at the energy minimum):

**CC(=O)N[C@@H]1CNCC[C@H](CO)[C@@]1(C)OC(=O)c1ccsn1, C14H21N3O4S**

Harmonic vibrations (cm^-1): 25, 39, 45, 50, 73, 87, 92, 98, 122, 145, 177, 183, 192, 202, 212, 228, 239, 259, 299, 314, 329, 353, 366, 393, 426, 448, 454, 469, 487, 515, 536, 547, 555, 580, 617, 635, 655, 666, 674, 726, 754, 782, 802, 814, 830, 859, 867, 874, 889, 919, 931, 957, 966, 973, 993, 1014, 1038, 1059, 1060, 1080, 1090, 1098, 1114, 1128, 1140, 1159, 1186, 1202, 1214, 1218, 1235, 1264, 1295, 1301, 1313, 1319, 1320, 1356, 1377, 1381, 1387, 1391, 1398, 1408, 1414, 1433, 1436, 1451, 1462, 1482, 1484, 1490, 1496, 1498, 1501, 1509, 1511, 1521, 1528, 1564, 1741, 1751, 2952, 2953, 2997, 3026, 3056, 3063, 3067, 3068, 3078, 3082, 3090, 3111, 3143, 3144, 3146, 3173, 3243, 3259, 3571, 3596, 3749
Zero-point energy: 9.677 eV
Entropy at 298.15 K (vibrations below 60 cm^-1 counted as 60): 639.0 J/(mol K)
Rotational constants (GHz): 0.366, 0.195, 0.145

43
CC(=O)N[C@@H]1CNCC[C@H](CO)[C@@]1(C)OC(=O)c1ccsn1
C 3.935 -1.030 -1.330
C 2.872 -1.420 -0.332
O 3.138 -2.016 0.699
N 1.603 -1.068 -0.667
C 0.509 -1.255 0.270
C 0.105 -2.730 0.248
N -0.911 -3.072 1.227
C -2.263 -2.828 0.752
C -2.732 -1.394 1.024
C -1.664 -0.297 1.136
C -2.403 1.043 1.316
O -1.775 1.950 2.190
C -0.629 -0.264 -0.014
C -1.282 -0.408 -1.380
O -0.042 1.085 0.145
C 0.570 1.775 -0.801
O 0.903 1.396 -1.903
C 0.843 3.169 -0.349
C 1.608 4.089 -1.103
C 1.679 5.283 -0.439
S 0.810 5.162 1.016
N 0.356 3.607 0.801
H 4.671 -0.412 -0.820
H 3.537 -0.487 -2.185
H 4.439 -1.930 -1.674
H 1.469 -0.461 -1.459
H 0.883 -1.034 1.272
H -0.199 -2.997 -0.776
H 1.015 -3.279 0.480
H -0.808 -4.040 1.488
H -2.939 -3.511 1.265
H -2.344 -3.059 -0.320
H -3.473 -1.110 0.271
H -3.252 -1.380 1.982
H -1.106 -0.462 2.059
H -2.600 1.501 0.340
H -3.372 0.831 1.767
H -1.011 2.337 1.747
H -0.562 -0.449 -2.190
H -1.873 -1.319 -1.400
H -1.951 0.432 -1.565
H 2.059 3.864 -2.055
H 2.184 6.187 -0.734

**CC(=O)N[C@@H]1CNCC[C@H](CO)[C@]1(C)OC(=O)c1ccsn1, C14H21N3O4S**

Harmonic vibrations (cm^-1): 23, 42, 52, 56, 69, 96, 100, 109, 130, 157, 168, 181, 197, 214, 217, 236, 249, 257, 297, 307, 315, 334, 364, 383, 432, 446, 458, 470, 488, 490, 523, 557, 603, 607, 615, 655, 666, 692, 750, 758, 767, 791, 804, 817, 838, 857, 863, 868, 881, 920, 926, 937, 967, 974, 987, 1011, 1024, 1036, 1062, 1079, 1081, 1091, 1099, 1128, 1130, 1170, 1181, 1190, 1223, 1227, 1267, 1279, 1299, 1306, 1321, 1331, 1343, 1344, 1363, 1376, 1382, 1388, 1404, 1411, 1418, 1428, 1431, 1439, 1458, 1484, 1487, 1490, 1497, 1499, 1510, 1513, 1522, 1526, 1538, 1593, 1733, 1782, 2955, 2964, 3007, 3017, 3042, 3054, 3054, 3075, 3076, 3089, 3112, 3121, 3134, 3140, 3143, 3156, 3242, 3258, 3468, 3567, 3762
Zero-point energy: 9.689 eV
Entropy at 298.15 K (vibrations below 60 cm^-1 counted as 60): 634.0 J/(mol K)
Rotational constants (GHz): 0.424, 0.191, 0.172

43
CC(=O)N[C@@H]1CNCC[C@H](CO)[C@]1(C)OC(=O)c1ccsn1
C 1.189 2.837 2.129
C 0.832 2.532 0.694
O 1.106 3.297 -0.220
N 0.187 1.358 0.497
C -0.143 0.922 -0.845
C -1.314 1.714 -1.429
N -2.607 1.402 -0.840
C -3.278 0.287 -1.493
C -2.888 -1.091 -0.930
C -1.557 -1.203 -0.170
C -1.802 -0.773 1.285
O -0.670 -0.752 2.147
C -0.330 -0.605 -0.895
C -0.269 -1.106 -2.331
O 0.751 -1.243 -0.141
C 2.035 -0.943 -0.325
O 2.517 -0.339 -1.249
C 2.853 -1.475 0.803
C 4.267 -1.423 0.821
C 4.734 -1.957 1.991
S 3.413 -2.455 2.938
N 2.264 -2.000 1.866
H 2.266 2.981 2.190
H 0.712 3.771 2.417
H 0.887 2.048 2.814
H 0.006 0.746 1.284
H 0.716 1.164 -1.472
H -1.077 2.760 -1.245
H -1.324 1.570 -2.518
H -3.195 2.220 -0.890
H -3.084 0.304 -2.575
H -4.353 0.416 -1.371
H -3.662 -1.419 -0.234
H -2.898 -1.812 -1.748
H -1.319 -2.272 -0.139
H -2.219 0.232 1.301
H -2.553 -1.459 1.688
H -0.046 -1.446 1.905
H -1.085 -0.692 -2.920
H 0.673 -0.818 -2.789
H -0.354 -2.193 -2.343
H 4.865 -1.015 0.024
H 5.753 -2.070 2.319

**CC(=O)N[C@@H]1CNCC[C@@H](Sc2ccncc2)C1, C13H19N3OS**

Harmonic vibrations (cm^-1): 23, 43, 48, 65, 80, 89, 113, 127, 181, 183, 220, 226, 256, 284, 321, 347, 386, 400, 405, 455, 469, 479, 504, 524, 564, 628, 633, 666, 675, 716, 741, 742, 781, 821, 838, 864, 881, 889, 930, 971, 980, 992, 1002, 1004, 1008, 1031, 1045, 1061, 1069, 1081, 1090, 1119, 1135, 1162, 1179, 1186, 1218, 1237, 1249, 1250, 1266, 1268, 1292, 1321, 1337, 1359, 1366, 1370, 1376, 1388, 1404, 1411, 1429, 1438, 1480, 1485, 1488, 1492, 1495, 1504, 1513, 1518, 1546, 1589, 1622, 1727, 2977, 2979, 3039, 3053, 3056, 3060, 3073, 3079, 3086, 3088, 3125, 3142, 3144, 3170, 3174, 3192, 3208, 3552, 3605
Zero-point energy: 8.552 eV
Entropy at 298.15 K (vibrations below 60 cm^-1 counted as 60): 561.0 J/(mol K)
Rotational constants (GHz): 0.603, 0.256, 0.201

37
CC(=O)N[C@@H]1CNCC[C@@H](Sc2ccncc2)C1
C -2.477 1.094 -2.568
C -1.956 1.152 -1.154
O -2.518 0.577 -0.231
N -0.832 1.880 -0.967
C -0.182 1.987 0.326
C 0.917 3.035 0.201
N 1.818 2.728 -0.900
C 2.658 1.547 -0.689
C 1.976 0.256 -1.126
C 0.875 -0.311 -0.200
S 1.565 -1.802 0.582
C 0.169 -2.662 1.207
C 0.429 -3.795 1.983
C -0.635 -4.539 2.466
N -1.920 -4.241 2.245
C -2.152 -3.155 1.508
C -1.164 -2.337 0.966
C 0.344 0.645 0.864
H -1.833 1.604 -3.280
H -3.466 1.547 -2.590
H -2.585 0.051 -2.855
H -0.309 2.222 -1.756
H -0.918 2.355 1.043
H 1.435 3.097 1.167
H 0.463 4.006 -0.001
H 2.407 3.530 -1.074
H 3.000 1.471 0.352
H 3.546 1.671 -1.307
H 1.544 0.437 -2.112
H 2.747 -0.505 -1.266
H 0.047 -0.650 -0.823
H 1.445 -4.091 2.206
H -0.447 -5.420 3.066
H -3.192 -2.909 1.331
H -1.467 -1.473 0.393
H -0.461 0.148 1.400
H 1.130 0.847 1.593

**CC(=O)N[C@@H]1CNCC[C@H](Sc2ccncc2)C1, C13H19N3OS**

Harmonic vibrations (cm^-1): 25, 41, 58, 66, 78, 85, 91, 140, 173, 195, 221, 231, 243, 293, 304, 346, 377, 387, 392, 416, 434, 456, 492, 498, 507, 531, 629, 654, 673, 717, 725, 742, 807, 822, 827, 871, 885, 910, 930, 950, 980, 985, 1004, 1008, 1011, 1042, 1055, 1061, 1089, 1105, 1119, 1131, 1136, 1146, 1174, 1189, 1211, 1230, 1248, 1250, 1258, 1290, 1303, 1316, 1329, 1350, 1357, 1374, 1386, 1401, 1407, 1416, 1435, 1437, 1475, 1480, 1487, 1492, 1496, 1511, 1515, 1517, 1545, 1589, 1622, 1733, 2967, 2979, 3028, 3032, 3037, 3057, 3057, 3068, 3083, 3087, 3114, 3140, 3152, 3170, 3175, 3192, 3219, 3571, 3643
Zero-point energy: 8.535 eV
Entropy at 298.15 K (vibrations below 60 cm^-1 counted as 60): 566.8 J/(mol K)
Rotational constants (GHz): 0.485, 0.287, 0.192

37
CC(=O)N[C@@H]1CNCC[C@H](Sc2ccncc2)C1
C 1.269 3.595 -1.508
C 1.264 2.289 -0.757
O 1.060 2.235 0.447
N 1.498 1.174 -1.495
C 1.425 -0.144 -0.893
C 2.300 -1.089 -1.710
N 1.988 -2.483 -1.442
C 1.920 -2.861 -0.032
C 0.481 -2.853 0.478
C -0.158 -1.467 0.559
S -1.897 -1.761 0.985
C -2.498 -0.182 1.459
C -1.720 0.957 1.658
C -2.356 2.134 2.042
N -3.668 2.257 2.246
C -4.398 1.151 2.061
C -3.875 -0.070 1.669
C -0.019 -0.633 -0.714
H 1.604 3.494 -2.538
H 0.260 4.003 -1.499
H 1.916 4.293 -0.983
H 1.555 1.255 -2.495
H 1.855 -0.023 0.102
H 2.113 -0.914 -2.774
H 3.349 -0.830 -1.513
H 2.649 -3.070 -1.927
H 2.298 -3.878 0.063
H 2.558 -2.229 0.601
H 0.447 -3.309 1.469
H -0.106 -3.480 -0.196
H 0.294 -0.920 1.390
H -0.651 0.975 1.511
H -1.761 3.027 2.187
H -5.463 1.250 2.230
H -4.527 -0.921 1.527
H -0.347 -1.213 -1.577
H -0.660 0.243 -0.632

**CC(=O)N[C@@H]1CNCC[C@@H]1C#Cn1cccc1, C13H17N3O**

Harmonic vibrations (cm^-1): 13, 28, 37, 46, 53, 83, 93, 118, 128, 202, 236, 287, 306, 340, 373, 386, 431, 466, 471, 486, 522, 541, 596, 605, 614, 635, 650, 700, 704, 737, 789, 826, 854, 860, 881, 888, 892, 934, 970, 997, 1000, 1010, 1027, 1059, 1063, 1075, 1091, 1110, 1119, 1140, 1156, 1176, 1202, 1251, 1260, 1285, 1295, 1330, 1336, 1346, 1348, 1355, 1377, 1386, 1395, 1408, 1416, 1441, 1479, 1481, 1487, 1495, 1497, 1500, 1529, 1546, 1575, 1741, 2332, 3027, 3031, 3036, 3049, 3057, 3074, 3089, 3098, 3107, 3139, 3152, 3253, 3264, 3279, 3285, 3514, 3623
Zero-point energy: 7.809 eV
Entropy at 298.15 K (vibrations below 60 cm^-1 counted as 60): 550.8 J/(mol K)
Rotational constants (GHz): 0.625, 0.265, 0.209

34
CC(=O)N[C@@H]1CNCC[C@@H]1C#Cn1cccc1
C 1.630 -3.452 1.834
C 0.253 -3.122 1.311
O -0.624 -3.964 1.222
N 0.048 -1.820 0.977
C -1.207 -1.372 0.417
C -1.240 -1.541 -1.104
N -2.473 -1.071 -1.717
C -2.773 0.307 -1.345
C -2.796 0.543 0.162
C -1.480 0.088 0.811
C -0.359 0.954 0.429
C 0.581 1.638 0.105
N 1.627 2.409 -0.265
C 2.040 2.624 -1.568
C 3.134 3.441 -1.531
C 3.404 3.738 -0.162
C 2.467 3.094 0.595
H 1.997 -4.332 1.312
H 1.546 -3.701 2.890
H 2.338 -2.635 1.717
H 0.825 -1.181 0.968
H -1.988 -1.997 0.853
H -0.406 -0.980 -1.536
H -1.094 -2.593 -1.344
H -3.238 -1.674 -1.442
H -3.730 0.585 -1.784
H -2.012 0.946 -1.799
H -3.612 -0.032 0.607
H -2.971 1.596 0.385
H -1.573 0.136 1.898
H 1.506 2.171 -2.384
H 3.682 3.791 -2.387
H 4.198 4.356 0.219
H 2.304 3.049 1.656

**CC(=O)N[C@@H]1CNCC[C@H]1C#Cn1cccc1, C13H17N3O**

Harmonic vibrations (cm^-1): 11, 31, 37, 44, 62, 89, 93, 122, 137, 214, 234, 282, 303, 328, 400, 408, 433, 488, 499, 509, 533, 545, 606, 615, 621, 638, 674, 704, 712, 737, 805, 833, 852, 881, 889, 896, 908, 914, 938, 998, 1004, 1017, 1060, 1061, 1073, 1082, 1090, 1090, 1103, 1125, 1161, 1170, 1184, 1233, 1256, 1284, 1309, 1316, 1324, 1348, 1348, 1358, 1367, 1386, 1398, 1408, 1430, 1440, 1480, 1482, 1486, 1493, 1501, 1513, 1532, 1541, 1573, 1735, 2338, 2967, 2994, 3054, 3058, 3068, 3091, 3091, 3098, 3107, 3143, 3148, 3252, 3263, 3280, 3285, 3544, 3624
Zero-point energy: 7.823 eV
Entropy at 298.15 K (vibrations below 60 cm^-1 counted as 60): 546.6 J/(mol K)
Rotational constants (GHz): 0.937, 0.213, 0.187

34
CC(=O)N[C@@H]1CNCC[C@H]1C#Cn1cccc1
C -3.834 3.220 -0.503
C -2.420 2.713 -0.368
O -1.538 3.382 0.148
N -2.185 1.475 -0.870
C -0.883 0.851 -0.778
C -0.816 -0.273 -1.799
N -1.849 -1.254 -1.472
C -1.557 -1.906 -0.194
C -1.607 -0.869 0.918
C -0.641 0.293 0.643
C 0.753 -0.130 0.792
C 1.902 -0.487 0.868
N 3.195 -0.870 0.956
C 3.644 -2.176 1.024
C 5.009 -2.148 1.072
C 5.414 -0.781 1.032
C 4.283 -0.017 0.961
H -3.823 4.105 -1.135
H -4.513 2.485 -0.930
H -4.191 3.518 0.480
H -2.944 0.897 -1.189
H -0.130 1.608 -0.989
H -1.006 0.125 -2.795
H 0.193 -0.702 -1.781
H -1.908 -1.946 -2.205
H -0.567 -2.384 -0.200
H -2.304 -2.678 -0.018
H -1.367 -1.329 1.876
H -2.620 -0.469 0.982
H -0.833 1.105 1.347
H 2.939 -2.987 1.032
H 5.651 -3.009 1.130
H 6.422 -0.406 1.054
H 4.133 1.046 0.913